Bond dissociation enthalpies (calculated, gas phase, 298.15 K, some bonds left out, ±1.9 kJ/mol)

NC(=O)C1NCCO1:

| bond | radicals formed | bond dissociation enthalpy (kJ/mol) |
| --- | --- | --- |
| N-H | [NH]C(=O)C1NCCO1 + [H] (hydrogen atom) | 478.6 |
| C-N | [NH2] (amino radical) + O=[C]C1NCCO1 | 421.7 |
| C-H | NC(=O)C1NC[CH]O1 + [H] (hydrogen atom) | 399.9 |
| N-H | NC(=O)C1[N]CCO1 + [H] (hydrogen atom) | 394.8 |
| C-H | NC(=O)C1N[CH]CO1 + [H] (hydrogen atom) | 389.1 |
| C-C | N[C]=O + [CH]1NCCO1 | 343.2 |
| C-H | NC(=O)[C]1NCCO1 + [H] (hydrogen atom) | 342.7 |

c1nc2c(o1)NCO2:

| bond | radicals formed | bond dissociation enthalpy (kJ/mol) |
| --- | --- | --- |
| C-H | [CH]1Nc2ocnc2O1 + [H] (hydrogen atom) | 385.5 |
| N-H | c1nc2c(o1)[N]CO2 + [H] (hydrogen atom) | 270.6 |

N#CC1(N)CCC1:

| bond | radicals formed | bond dissociation enthalpy (kJ/mol) |
| --- | --- | --- |
| C-C | [C]#N + N[C]1CCC1 | 478.3 |
| C-H | N#CC1(N)[CH]CC1 + [H] (hydrogen atom) | 428.5 |
| N-H | N#CC1([NH])CCC1 + [H] (hydrogen atom) | 425.9 |
| C-H | N#CC1(N)C[CH]C1 + [H] (hydrogen atom) | 422.6 |
| C-N | N#C[C]1CCC1 + [NH2] (amino radical) | 334.5 |

N#CC=Cc1cccs1:

| bond | radicals formed | bond dissociation enthalpy (kJ/mol) |
| --- | --- | --- |
| C-C | [C]#N + [CH]=Cc1cccs1 | 558.1 |
| C-C | [CH]=CC#N + [c]1cccs1 | 526.6 |
| C-H | N#CC=Cc1cc[c]s1 + [H] (hydrogen atom) | 493.0 |
| C-H | N#CC=Cc1[c]ccs1 + [H] (hydrogen atom) | 485.8 |
| C-H | N#CC=Cc1c[c]cs1 + [H] (hydrogen atom) | 485.6 |
| C-H | N#C[C]=Cc1cccs1 + [H] (hydrogen atom) | 448.7 |
| C-H | N#CC=[C]c1cccs1 + [H] (hydrogen atom) | 442.1 |